# Computed reaction energies (gas phase, 298.15 K, ±0.02 to 0.05 eV)

{"reaction": "CCOc1cnccc1C=O + chlorine (ClCl) ⇌ CCOc1c(C=O)ccnc1Cl + hydrogen chloride (Cl)", "reaction_enthalpy_ev": -1.199, "delta_g_ev": -1.179}
{"reaction": "CCOc1cnccc1C=O + hydrogen cyanide (C#N) ⇌ CCOc1cnccc1C(O)C#N", "reaction_enthalpy_ev": -0.537, "delta_g_ev": -0.037}
{"reaction": "CCOc1cnccc1C=O + nitric acid (O[N+](=O)[O-]) ⇌ CCOc1c(C=O)ccnc1[N+](=O)[O-] + water (O)", "reaction_enthalpy_ev": -0.999, "delta_g_ev": -0.942}
{"reaction": "CCOc1cnccc1C=O + methane (C) ⇌ ethane (CC) + COc1cnccc1C=O", "reaction_enthalpy_ev": 0.266, "delta_g_ev": 0.235}
{"reaction": "CCOc1cncnc1 + methane (C) ⇌ ethane (CC) + COc1cncnc1", "reaction_enthalpy_ev": 0.263, "delta_g_ev": 0.231}
{"reaction": "CCOc1cncnc1 + chlorine (ClCl) ⇌ CCOc1cncnc1Cl + hydrogen chloride (Cl)", "reaction_enthalpy_ev": -1.290, "delta_g_ev": -1.266}
{"reaction": "CCOc1cncnc1 + nitric acid (O[N+](=O)[O-]) ⇌ CCOc1cnc([N+](=O)[O-])nc1 + water (O)", "reaction_enthalpy_ev": -1.097, "delta_g_ev": -1.042}
{"reaction": "CCOc1cncnc1 + nitric acid (O[N+](=O)[O-]) ⇌ CCOc1cncnc1[N+](=O)[O-] + water (O)", "reaction_enthalpy_ev": -1.027, "delta_g_ev": -0.986}
{"reaction": "CCOc1cncnn1 + chlorine (ClCl) ⇌ CCOc1nncnc1Cl + hydrogen chloride (Cl)", "reaction_enthalpy_ev": -1.275, "delta_g_ev": -1.252}
{"reaction": "CCOc1cncnn1 + nitric acid (O[N+](=O)[O-]) ⇌ CCOc1nncnc1[N+](=O)[O-] + water (O)", "reaction_enthalpy_ev": -0.938, "delta_g_ev": -0.900}
{"reaction": "CCOc1cncnn1 + chlorine (ClCl) ⇌ CCOc1cnc(Cl)nn1 + hydrogen chloride (Cl)", "reaction_enthalpy_ev": -1.199, "delta_g_ev": -1.175}
{"reaction": "CCOc1cncnn1 + methane (C) ⇌ ethane (CC) + COc1cncnn1", "reaction_enthalpy_ev": 0.255, "delta_g_ev": 0.224}
{"reaction": "CCOc1cncs1 + chlorine (ClCl) ⇌ CCOc1scnc1Cl + hydrogen chloride (Cl)", "reaction_enthalpy_ev": -1.145, "delta_g_ev": -1.139}
{"reaction": "CCOc1cncs1 + nitric acid (O[N+](=O)[O-]) ⇌ CCOc1cnc([N+](=O)[O-])s1 + water (O)", "reaction_enthalpy_ev": -1.102, "delta_g_ev": -1.044}
{"reaction": "CCOc1cncs1 + methane (C) ⇌ ethane (CC) + COc1cncs1", "reaction_enthalpy_ev": 0.266, "delta_g_ev": 0.235}
{"reaction": "CCOc1cncs1 + chlorine (ClCl) ⇌ ClCCOc1cncs1 + hydrogen chloride (Cl)", "reaction_enthalpy_ev": -1.137, "delta_g_ev": -1.120}
{"reaction": "CCOc1cnnc(C(=O)Nc2c[nH]nc2C#N)n1 + chlorine (ClCl) ⇌ CCOc1nc(C(=O)Nc2c[nH]nc2C#N)nnc1Cl + hydrogen chloride (Cl)", "reaction_enthalpy_ev": -1.182, "delta_g_ev": -1.152}
{"reaction": "CCOc1cnnc(C(=O)Nc2c[nH]nc2C#N)n1 + nitric acid (O[N+](=O)[O-]) ⇌ CCOc1nc(C(=O)Nc2c[nH]nc2C#N)nnc1[N+](=O)[O-] + water (O)", "reaction_enthalpy_ev": -0.845, "delta_g_ev": -0.793}
{"reaction": "CCOc1cnnc(C(=O)Nc2c[nH]nc2C#N)n1 + methane (C) ⇌ ethane (CC) + COc1cnnc(C(=O)Nc2c[nH]nc2C#N)n1", "reaction_enthalpy_ev": 0.259, "delta_g_ev": 0.222}
{"reaction": "CCOc1cnnc(C(=O)Nc2c[nH]nc2C#N)n1 + water (O) ⇌ CCOc1cnnc(C(=O)O)n1 + N#Cc1n[nH]cc1N", "reaction_enthalpy_ev": 0.386, "delta_g_ev": 0.292}
{"reaction": "CCOc1cnnnc1 + chlorine (ClCl) ⇌ ClCCOc1cnnnc1 + hydrogen chloride (Cl)", "reaction_enthalpy_ev": -1.116, "delta_g_ev": -1.098}
{"reaction": "CCOc1cnnnc1 + chlorine (ClCl) ⇌ CC(Cl)Oc1cnnnc1 + hydrogen chloride (Cl)", "reaction_enthalpy_ev": -1.335, "delta_g_ev": -1.297}
{"reaction": "CCOc1cnnnc1 + chlorine (ClCl) ⇌ CCOc1cnnnc1Cl + hydrogen chloride (Cl)", "reaction_enthalpy_ev": -1.222, "delta_g_ev": -1.198}
{"reaction": "CCOc1cnnnc1 + nitric acid (O[N+](=O)[O-]) ⇌ CCOc1cnnnc1[N+](=O)[O-] + water (O)", "reaction_enthalpy_ev": -0.908, "delta_g_ev": -0.867}
{"reaction": "CCOc1cnoc1 + chlorine (ClCl) ⇌ CCOc1conc1Cl + hydrogen chloride (Cl)", "reaction_enthalpy_ev": -1.120, "delta_g_ev": -1.102}
{"reaction": "CCOc1cnoc1 + chlorine (ClCl) ⇌ CCOc1cnoc1Cl + hydrogen chloride (Cl)", "reaction_enthalpy_ev": -1.047, "delta_g_ev": -1.041}
{"reaction": "CCOc1cnoc1 + chlorine (ClCl) ⇌ CC(Cl)Oc1cnoc1 + hydrogen chloride (Cl)", "reaction_enthalpy_ev": -1.389, "delta_g_ev": -1.353}
{"reaction": "CCOc1cnoc1 + nitric acid (O[N+](=O)[O-]) ⇌ CCOc1conc1[N+](=O)[O-] + water (O)", "reaction_enthalpy_ev": -0.831, "delta_g_ev": -0.773}